Electron affinities of radicals (calculated, gas phase, 298.15 K, ±2 kJ/mol)

{"radical": "[CH2]S(=O)(=O)c1ccc(N(C)C)nn1", "anion": "[CH2-]S(=O)(=O)c1ccc(N(C)C)nn1", "electron_affinity_kj_per_mol": 227.5}
{"radical": "COC1COC([N]C(C)=O)C1", "anion": "COC1COC([N-]C(C)=O)C1", "electron_affinity_kj_per_mol": 279.8}
{"radical": "[CH2]C(=O)NC1CC(OC)CO1", "anion": "[CH2-]C(=O)NC1CC(OC)CO1", "electron_affinity_kj_per_mol": 172.3}
{"radical": "CCc1cc([O])c(C)cc1C(C)C", "anion": "CCc1cc([O-])c(C)cc1C(C)C", "electron_affinity_kj_per_mol": 204.9}